Acidities (calculated, isolated molecules, 298.15 K, from a machine-learned potential, ±2 kJ/mol)

COC(=O)Cc1nccc2c(F)c(OC)ccc12:

ion formed	atom	deprotonation enthalpy (kJ/mol)
COC(=O)[CH-]c1nccc2c(F)c(OC)ccc12	C	1455

O=C(CBr)OP(=O)(O)O:

ion formed	atom	deprotonation enthalpy (kJ/mol)
O=C(CBr)OP(=O)([O-])O	O	1313
O=C([CH-]Br)OP(=O)(O)O	C	1378